**Computed geometry (gas phase, Å, at the energy minimum)**

22
C7H8N4O2S
N -0.019 -0.616 3.104
H 0.466 1.966 -0.028
H -1.118 1.431 -1.997
H -0.500 1.699 2.216
C -0.572 1.642 0.077
O 0.821 -0.113 3.829
H -1.181 2.546 0.060
H -1.827 0.721 1.578
C -0.968 0.787 -1.133
N 0.731 -0.016 -2.659
O -0.945 -1.325 3.460
C 0.333 -1.388 -0.787
H 1.116 -0.086 1.449
S -0.484 -1.747 0.737
C 0.060 -0.224 -1.535
C 0.061 -0.267 1.644
H 2.148 -0.837 -3.923
N 1.171 -2.322 -1.221
N 1.806 -2.126 -2.376
C -0.778 0.985 1.437
H -1.906 0.270 -0.918
C 1.585 -0.983 -3.012
SMILES: O=[N+]([O-])[C@@H]1CCCc2ncnnc2S1